## Bond lengths and angles (computed, isolated molecules, atoms numbered as in the SMILES, hydrogens last)

### CP(C)/C=C/C(=O)OCc1ccc(Cl)cc1

bond: length (Å)
C1-P2: 1.839
P2-C3: 1.839
P2-C4: 1.818
C4=C5: 1.336
C5-C6: 1.482
C6=O7: 1.207
C6-O8: 1.346
O8-C9: 1.444
C9-C10: 1.500
C10:C11: 1.393
C11:C12: 1.390
C12:C13: 1.388
C13-Cl14: 1.731
C13:C15: 1.389
C15:C16: 1.389
C16:C10: 1.394
C1-H17: 1.091
C1-H18: 1.089
C1-H19: 1.090
C3-H20: 1.089
C3-H21: 1.091
C3-H22: 1.090
C4-H23: 1.088
C5-H24: 1.081
C9-H25: 1.087
C9-H26: 1.086
C11-H27: 1.081
C12-H28: 1.080
C15-H29: 1.080
C16-H30: 1.082

angle: value (degrees)
C1-P2-C3: 98.6
C1-P2-C4: 98.1
C3-P2-C4: 98.4
P2-C4-C5: 122.3
C4-C5-C6: 120.6
C5-C6-O7: 125.5
C5-C6-O8: 110.5
O7-C6-O8: 123.9
C6-O8-C9: 115.3
O8-C9-C10: 111.2
C9-C10-C11: 120.9
C9-C10-C16: 119.9
C11-C10-C16: 119.1
C10-C11-C12: 120.7

### CP(C)/C=C\C(=O)OCc1ccc(Cl)cc1

bond: length (Å)
C1-P2: 1.838
P2-C3: 1.842
P2-C4: 1.818
C4=C5: 1.342
C5-C6: 1.470
C6=O7: 1.210
C6-O8: 1.346
O8-C9: 1.442
C9-C10: 1.500
C10:C11: 1.393
C11:C12: 1.390
C12:C13: 1.388
C13-Cl14: 1.731
C13:C15: 1.389
C15:C16: 1.388
C16:C10: 1.394
C1-H17: 1.090
C1-H18: 1.090
C1-H19: 1.085
C3-H20: 1.091
C3-H21: 1.089
C3-H22: 1.089
C4-H23: 1.086
C5-H24: 1.081
C9-H25: 1.086
C9-H26: 1.087
C11-H27: 1.081
C12-H28: 1.080
C15-H29: 1.080
C16-H30: 1.082

angle: value (degrees)
C1-P2-C3: 98.4
C1-P2-C4: 102.2
C3-P2-C4: 97.0
P2-C4-C5: 128.9
C4-C5-C6: 122.6
C5-C6-O7: 125.3
C5-C6-O8: 111.1
O7-C6-O8: 123.6
C6-O8-C9: 115.1
O8-C9-C10: 111.3
C9-C10-C11: 121.0
C9-C10-C16: 119.9
C11-C10-C16: 119.1
C10-C11-C12: 120.7

### Fc1ccc(COCc2ccncc2)cc1

bond: length (Å)
F1-C2: 1.343
C2:C3: 1.381
C3:C4: 1.392
C4:C5: 1.391
C5-C6: 1.505
C6-O7: 1.423
O7-C8: 1.416
C8-C9: 1.507
C9:C10: 1.392
C10:C11: 1.388
C11:N12: 1.338
N12:C13: 1.334
C13:C14: 1.392
C5:C15: 1.396
C15:C16: 1.388
C16:C2: 1.385
C14:C9: 1.389
C3-H17: 1.080
C4-H18: 1.082
C6-H19: 1.088
C6-H20: 1.094
C8-H21: 1.089
C8-H22: 1.094
C10-H23: 1.081
C11-H24: 1.082
C13-H25: 1.083
C14-H26: 1.082
C15-H27: 1.082
C16-H28: 1.080

angle: value (degrees)
F1-C2-C3: 118.9
F1-C2-C16: 118.7
C3-C2-C16: 122.4
C2-C3-C4: 118.3
C3-C4-C5: 121.0
C4-C5-C6: 120.9
C4-C5-C15: 119.0
C6-C5-C15: 120.1
C5-C6-O7: 113.0
C6-O7-C8: 113.3
O7-C8-C9: 112.9
C8-C9-C10: 121.0
C8-C9-C14: 121.5
C10-C9-C14: 117.6

### O[C@H](c1ccn[nH]1)[C@H]1SCNC[C@H]2SCC[C@H]12

bond: length (Å)
O1-C2: 1.414
C2-C3: 1.500
C3:C4: 1.382
C4:C5: 1.408
C5:N6: 1.329
N6:N7: 1.344
C2-C8: 1.546
C8-S9: 1.821
S9-C10: 1.843
C10-N11: 1.431
N11-C12: 1.453
C12-C13: 1.539
C13-S14: 1.833
S14-C15: 1.811
C15-C16: 1.516
C16-C17: 1.532
N7:C3: 1.350
C17-C8: 1.528
C17-C13: 1.542
O1-H18: 0.966
C2-H19: 1.090
C4-H20: 1.076
C5-H21: 1.076
N7-H22: 1.003
C8-H23: 1.093
C10-H24: 1.088
C10-H25: 1.089
N11-H26: 1.010
C12-H27: 1.093
C12-H28: 1.089
C13-H29: 1.091
C15-H30: 1.090
C15-H31: 1.087
C16-H32: 1.091
C16-H33: 1.092
C17-H34: 1.093

angle: value (degrees)
O1-C2-C3: 111.0
O1-C2-C8: 110.2
C3-C2-C8: 113.0
C2-C3-C4: 132.6
C2-C3-N7: 121.7
C4-C3-N7: 105.7
C3-C4-C5: 104.8
C4-C5-N6: 111.7
C5-N6-N7: 104.1
N6-N7-C3: 113.7
C2-C8-S9: 109.9
C2-C8-C17: 113.0
S9-C8-C17: 114.9
C8-S9-C10: 103.7

### O[C@H](c1ccn[nH]1)[C@H]1SCNC[C@H]2SCC[C@@H]12

bond: length (Å)
O1-C2: 1.420
C2-C3: 1.494
C3:C4: 1.380
C4:C5: 1.409
C5:N6: 1.329
N6:N7: 1.344
C2-C8: 1.540
C8-S9: 1.821
S9-C10: 1.843
C10-N11: 1.424
N11-C12: 1.450
C12-C13: 1.531
C13-S14: 1.830
S14-C15: 1.810
C15-C16: 1.517
C16-C17: 1.529
N7:C3: 1.348
C17-C8: 1.538
C17-C13: 1.554
O1-H18: 0.961
C2-H19: 1.094
C4-H20: 1.075
C5-H21: 1.076
N7-H22: 1.004
C8-H23: 1.094
C10-H24: 1.089
C10-H25: 1.088
N11-H26: 1.011
C12-H27: 1.092
C12-H28: 1.093
C13-H29: 1.092
C15-H30: 1.088
C15-H31: 1.090
C16-H32: 1.089
C16-H33: 1.089
C17-H34: 1.094

angle: value (degrees)
O1-C2-C3: 106.4
O1-C2-C8: 112.9
C3-C2-C8: 111.4
C2-C3-C4: 132.3
C2-C3-N7: 121.5
C4-C3-N7: 106.2
C3-C4-C5: 104.4
C4-C5-N6: 111.9
C5-N6-N7: 104.0
N6-N7-C3: 113.5
C2-C8-S9: 106.2
C2-C8-C17: 113.4
S9-C8-C17: 115.0
C8-S9-C10: 100.9

### O[C@H](c1ccn[nH]1)[C@H]1SCNC[C@@H]2SCC[C@@H]12

bond: length (Å)
O1-C2: 1.410
C2-C3: 1.497
C3:C4: 1.380
C4:C5: 1.409
C5:N6: 1.330
N6:N7: 1.345
C2-C8: 1.546
C8-S9: 1.828
S9-C10: 1.815
C10-N11: 1.455
N11-C12: 1.467
C12-C13: 1.523
C13-S14: 1.831
S14-C15: 1.822
C15-C16: 1.520
C16-C17: 1.532
N7:C3: 1.348
C17-C8: 1.544
C17-C13: 1.535
O1-H18: 0.977
C2-H19: 1.095
C4-H20: 1.076
C5-H21: 1.076
N7-H22: 1.004
C8-H23: 1.093
C10-H24: 1.092
C10-H25: 1.089
N11-H26: 1.010
C12-H27: 1.096
C12-H28: 1.090
C13-H29: 1.086
C15-H30: 1.089
C15-H31: 1.087
C16-H32: 1.090
C16-H33: 1.091
C17-H34: 1.097

angle: value (degrees)
O1-C2-C3: 107.6
O1-C2-C8: 114.5
C3-C2-C8: 111.9
C2-C3-C4: 132.5
C2-C3-N7: 121.4
C4-C3-N7: 106.1
C3-C4-C5: 104.5
C4-C5-N6: 111.9
C5-N6-N7: 103.9
N6-N7-C3: 113.6
C2-C8-S9: 108.6
C2-C8-C17: 119.3
S9-C8-C17: 113.9
C8-S9-C10: 103.3